# Calculated electron affinities of radicals (gas phase, 298.15 K, machine-learned potential, ±2 kJ/mol)

{"radical": "[CH2]C(C)=O", "anion": "[CH2-]C(C)=O", "electron_affinity_kj_per_mol": 169.6}
{"radical": "CC(C)CC(=O)[CH]C(=O)O", "anion": "CC(C)CC(=O)[CH-]C(=O)O", "electron_affinity_kj_per_mol": 317.0}
{"radical": "CC(C)CC(=O)CC([O])=O", "anion": "CC(C)CC(=O)CC(=O)[O-]", "electron_affinity_kj_per_mol": 374.2}